## Enthalpies of isomers, computed (isolated molecules, 298.15 K)

### C14H12N6OS (±0.04 eV)

isomer: relative enthalpy (eV)
C=C(O)N(C)c1cccc2csc(/N=N/c3ccnnn3)c12: 2.800
O=C(Nc1nnsn1)c1nnccc1CCc1ccccc1: 0.000

### C11H15ClO (±0.02 eV)

COC[C@H](Cl)CCc1ccccc1: 0.252
CCC[C@H](Cl)c1ccc(OC)cc1: 0.091
CC(C)(C)c1cccc(OCCl)c1: 0.000

### C12H25P (±0.02 eV)

CP(C)CC(C)(C)C1CCCCC1: 0.083
CP(C)[C@@H]1CC[C@@H](C(C)(C)C)CC1: 0.004
CP(C)[C@H]1CCC[C@@H](C(C)(C)C)C1: 0.000

### C6H12S (±0.014 eV)

CC(C)[C@H]1CCS1: 0.684
CC(C)[C@]1(C)CS1: 0.529
C1CCCSCC1: 0.302
CC[C@H]1CCSC1: 0.119
CC1CCSCC1: 0.000

### C14H16N2 (±0.03 eV)

C(=C\[C@H]1CCCN1)/c1cccc2c[nH]cc12: 1.166
c1cn(CCc2ccc3c(c2)CCC3)cn1: 0.179
c1ncc2c3c(ccc2n1)CCCCCC3: 0.000

### C11H11F4NO (±0.012 eV)

CN(/C=C\OC(F)(F)F)Cc1ccc(F)cc1: 0.048
CN(/C=C/OC(F)(F)F)Cc1ccc(F)cc1: 0.000

### C7H10O3S2 (±0.02 eV)

CC#CCC(=S)OCS(C)(=O)=O: 2.227
CS(=O)(=O)CSCc1ccco1: 0.588
CS(=O)(=O)OCCc1cccs1: 0.000

### C13H12O (±0.01 eV)

CC#C/C=C/C=C/Oc1ccccc1: 0.029
CC#C/C=C/C=C\Oc1ccccc1: 0.020
CC#C/C=C\C=C\Oc1ccccc1: 0.013
CC#C/C=C\C=C/Oc1ccccc1: 0.000